# Enthalpies of isomers (calculated, gas phase, 298.15 K, ±0.9 kJ/mol)

## C7H10O3S

isomer: enthalpy above the lowest of these (kJ/mol)
- CSCC(=O)/C=C(\O)[C@H]1CO1: 0
- CSCC(=O)/C=C(/O)[C@H]1CO1: 24

## C9H15N3O2

- CC(C)(C)N1OC[C@H](C#N)[C@H]1C(N)=O: 0
- CC(C)(C)N1OC[C@H](C#N)[C@@H]1C(N)=O: 8